# Reaction thermochemistry (computed, gas phase, 298.15 K, machine-learned potential, ±0.6 kcal/mol)

reaction	type	ΔH (kcal/mol)
COc1cc(Cl)c(Br)o1 + hydrogen chloride (Cl) → COc1ccc(Br)o1 + chlorine (ClCl)	reverse of the chlorination of the aromatic ring	26.0
COc1oc(Br)cc1[N+](=O)[O-] + water (O) → COc1ccc(Br)o1 + nitric acid (O[N+](=O)[O-])	reverse of the nitration of the aromatic ring with nitric acid	25.4
COc1ccc(Cl)o1 + hydrogen bromide (Br) → COc1ccc(Br)o1 + hydrogen chloride (Cl)	reverse of the exchange of bromine for chlorine	-0.8
COc1cc([N+](=O)[O-])c(Br)o1 + water (O) → COc1ccc(Br)o1 + nitric acid (O[N+](=O)[O-])	reverse of the nitration of the aromatic ring with nitric acid	25.5
CN=C(CCO)COC + water (O) → COCC(=O)CCO + methylamine (CN)	reverse of the imine formation with methylamine	1.0
C=CC(=O)COC + water (O) → COCC(=O)CCO	reverse of the loss of water	-11.1
COCC(CCO)=NO + water (O) → COCC(=O)CCO + hydroxylamine (NO)	reverse of the oxime formation	9.9
COCC(=O)CC(O)Cl + hydrogen chloride (Cl) → COCC(=O)CCO + chlorine (ClCl)	reverse of the chlorination of a saturated carbon	33.2
ethane (CC) + NC(=O)CCCCl → CC(CCCl)C(N)=O + methane (C)	reverse of the exchange of groups with methane	-4.1
C=CC(C)C(N)=O + hydrogen chloride (Cl) → CC(CCCl)C(N)=O	reverse of the loss of hydrogen chloride	-16.3
CC(Cl)(CCCl)C(N)=O + hydrogen chloride (Cl) → CC(CCCl)C(N)=O + chlorine (ClCl)	reverse of the chlorination of a saturated carbon	29.8
CCC(C)C(N)=O + chloromethane (CCl) → CC(CCCl)C(N)=O + methane (C)	reverse of the exchange of groups with methane	-5.9